## Calculated enthalpies of isomers (isolated molecules, 298.15 K, machine-learned potential, ±0.2 kcal/mol)

### C9H8Br2

isomer: ΔH relative to the lowest isomer listed (kcal/mol)
BrC/C=C/c1cccc(Br)c1: 0.0
BrC/C=C\c1cccc(Br)c1: 1.2

### C10H18O2

CO[C@H]1CCC(=O)[C@H](C(C)C)C1: 0.0
CO[C@H]1CCC(=O)[C@@H](C(C)C)C1: 0.9

### C5H6N6O2

NNC(=O)/C(=N/O)c1cnncn1: 0.0
NNC(=O)/C(=N\O)c1cnncn1: 3.4

### C14H11FOS

O=C(/C=C\c1ccc(F)cc1)Cc1cccs1: 4.4
O=C(/C=C/c1ccc(F)cc1)Cc1cccs1: 0.0